## Calculated electron affinities of radicals (gas phase, 298.15 K, machine-learned potential, ±2 kJ/mol)

| radical | anion | electron affinity (kJ/mol) |
| --- | --- | --- |
| [N-]=[N+]=NC(=O)[CH]c1ccc(N)cc1 | [N-]=[N+]=NC(=O)[CH-]c1ccc(N)cc1 | 210 |
| [N-]=[N+]=NC(=O)Cc1ccc([NH])cc1 | [N-]=[N+]=NC(=O)Cc1ccc([NH-])cc1 | 186 |